Relaxed molecules, calculated positions (Å). Atoms in no particular order

22
C6H11FN2O2
H -2.302 1.769 -0.458
H -1.617 0.878 -1.815
C -0.137 -1.827 1.203
F -0.390 2.861 -2.334
C -1.679 0.919 -0.733
H 0.357 -3.713 2.034
H 0.418 1.362 1.751
O 1.882 1.329 -0.284
H -1.145 0.504 1.683
H 0.593 -3.601 0.296
C 0.769 1.416 -0.795
H 1.527 -0.625 1.252
C 0.645 1.952 -2.208
C -0.163 0.606 1.231
H 0.474 1.138 -2.914
N 0.527 -0.649 1.360
O -1.348 -1.877 1.062
H 1.580 2.452 -2.442
H 1.771 -2.854 1.395
H -2.130 -0.001 -0.370
C 0.718 -3.068 1.236
N -0.349 1.030 -0.148

Bonds of each atom but hydrogen, with their lengths:
C3: N16 1.361, O17 1.220, C21 1.507
F4: C13 1.383
C5: H1 1.089, H2 1.085, H20 1.087, N22 1.457
O8: C11 1.228
C11: O8 1.228, C13 1.516, N22 1.348
C13: F4 1.383, C11 1.516, H15 1.091, H18 1.086
C14: H7 1.086, H9 1.086, N16 1.438, N22 1.455
N16: C3 1.361, H12 1.006, C14 1.438
O17: C3 1.220
C21: C3 1.507, H6 1.088, H10 1.088, H19 1.086
N22: C5 1.457, C11 1.348, C14 1.455

Double bonds: C3=O17, O8=C11

SMILES: CC(=O)NCN(C)C(=O)CF

Atoms in the order of the SMILES: C21, C3, O17, N16, C14, N22, C5, C11, O8, C13, F4

---

19
C6H8O3S2
H -0.067 1.887 -0.101
C 1.994 -0.775 -1.871
C -2.588 2.196 0.612
S -0.672 -1.676 2.274
H -0.919 -2.989 2.166
C -0.166 -1.522 0.584
H 1.639 -1.793 -1.753
H -2.098 3.112 0.311
O 2.185 1.429 -0.508
H 1.383 -0.217 -2.576
H -2.426 0.125 0.933
H 3.041 -0.753 -2.166
O -0.109 -2.449 -0.185
C -1.926 1.033 0.625
C -0.532 0.963 0.228
H -3.626 2.255 0.904
C 0.240 -0.135 0.202
O 2.717 -0.723 0.623
S 1.932 0.033 -0.305

Bonds of each atom but hydrogen, with their lengths:
C2: H7 1.085, H10 1.087, H12 1.088, S19 1.763
C3: H8 1.082, C14 1.338, H16 1.080
S4: H5 1.340, C6 1.771
C6: S4 1.771, O13 1.206, C17 1.495
O9: S19 1.433
O13: C6 1.206
C14: C3 1.338, H11 1.081, C15 1.451
C15: H1 1.085, C14 1.451, C17 1.342
C17: C6 1.495, C15 1.342, S19 1.774
O18: S19 1.431
S19: C2 1.763, O9 1.433, C17 1.774, O18 1.431

Double bonds: C3=C14, C6=O13, O9=S19, C15=C17, O18=S19

SMILES: C=C/C=C(\C(=O)S)S(C)(=O)=O

Atoms in the order of the SMILES: C3, C14, C15, C17, C6, O13, S4, S19, C2, O18, O9

---

19
C6H8F3NO
H 2.326 0.368 -1.132
C 0.131 1.502 1.821
O 0.045 -0.150 0.157
C 0.885 -0.989 -0.663
H -1.858 -1.329 -0.603
H -1.905 -2.710 -1.837
C -1.330 -1.996 -1.268
H 1.554 -1.533 0.012
H 1.649 0.092 1.442
C 0.672 0.477 1.162
F -1.240 2.558 0.220
N 1.692 -0.267 -1.595
H 0.651 1.946 2.652
C -1.198 2.073 1.469
H 0.518 -2.613 -2.065
C -0.007 -1.947 -1.392
F -2.192 1.178 1.563
H 1.111 0.260 -2.232
F -1.504 3.086 2.292

Bonds of each atom but hydrogen, with their lengths:
C2: C10 1.333, H13 1.076, C14 1.489
O3: C4 1.443, C10 1.340
C4: O3 1.443, H8 1.095, N12 1.429, C16 1.498
C7: H5 1.080, H6 1.079, C16 1.330
C10: C2 1.333, O3 1.340, H9 1.087
F11: C14 1.341
N12: H1 1.010, C4 1.429, H18 1.010
C14: C2 1.489, F11 1.341, F17 1.341, F19 1.341
C16: C4 1.498, C7 1.330, H15 1.083
F17: C14 1.341
F19: C14 1.341

Double bonds: C2=C10, C7=C16

SMILES: C=C[C@@H](N)O/C=C\C(F)(F)F

Atoms in the order of the SMILES: C7, C16, C4, N12, O3, C10, C2, C14, F17, F11, F19